**Acidities, calculated (gas phase, 298.15 K, from a machine-learned potential, ±0.5 kcal/mol)**

CC(=O)NC1CCCC(C2CC2)N1

ion formed	atom	deprotonation enthalpy (kcal/mol)
CC(=O)[N-]C1CCCC(C2CC2)N1	N	354.5
[CH2-]C(=O)NC1CCCC(C2CC2)N1	C	370.8
CC(=O)NC1CCCC(C2CC2)[N-]1	N	374.6

C=CCNC(=O)COO

ion formed	atom	deprotonation enthalpy (kcal/mol)
C=CC[N-]C(=O)COO	N	343.1
C=CCNC(=O)CO[O-]	O	347.1

C#CC=CNCC=C

ion formed	atom	deprotonation enthalpy (kcal/mol)
C#CC=C[N-]CC=C	N	356.8
[C-]#CC=CNCC=C	C	373.7

ONC1CCCNC(O)CC1

ion formed	atom	deprotonation enthalpy (kcal/mol)
[O-]C1CCC(NO)CCCN1	O	367.7
[O-]NC1CCCNC(O)CC1	O	368.0
ONC1CCC[N-]C(O)CC1	N	374.6

COCCC(=O)C=C(O)NC(C)=O

ion formed	atom	deprotonation enthalpy (kcal/mol)
COCCC(=O)C=C([O-])NC(C)=O	O	332.3
COCCC(=O)C=C(O)[N-]C(C)=O	N	336.5

O=CN(CCC(=O)O)CC(F)F

ion formed	atom	deprotonation enthalpy (kcal/mol)
O=CN(CCC(=O)[O-])CC(F)F	O	334.8
O=CN(C[CH-]C(=O)O)CC(F)F	C	348.7

CC(=O)NCC(=O)OCC(C)(C)C

ion formed	atom	deprotonation enthalpy (kcal/mol)
CC(=O)[N-]CC(=O)OCC(C)(C)C	N	352.9
CC(=O)N[CH-]C(=O)OCC(C)(C)C	C	358.4
[CH2-]C(=O)NCC(=O)OCC(C)(C)C	C	374.9

COC(=O)CC(=O)OCCc1ccccc1

ion formed	atom	deprotonation enthalpy (kcal/mol)
COC(=O)[CH-]C(=O)OCCc1ccccc1	C	344.4

C#CC1COC(=O)C1

ion formed	atom	deprotonation enthalpy (kcal/mol)
C#CC1[CH-]C(=O)OC1	C	363.2
[C-]#CC1COC(=O)C1	C	367.2